Bond lengths and angles, computed (gas phase, atoms numbered as in the SMILES, hydrogens last)

**C(#C[C@@H]1N[C@H]2CCOC[C@H]2N1)c1ncccc1CNc1nn[nH]n1**

bond: length (Å)
- C1#C2: 1.208
- C2-C3: 1.469
- C3-N4: 1.500
- N4-C5: 1.474
- C5-C6: 1.529
- C6-C7: 1.518
- C7-O8: 1.417
- O8-C9: 1.417
- C9-C10: 1.512
- C10-N11: 1.466
- C1-C12: 1.433
- C12:N13: 1.341
- N13:C14: 1.332
- C14:C15: 1.389
- C15:C16: 1.387
- C16:C17: 1.388
- C17-C18: 1.514
- C18-N19: 1.449
- N19-C20: 1.355
- C20:N21: 1.363
- N21:N22: 1.311
- N22:N23: 1.309
- N23:N24: 1.335
- N11-C3: 1.457
- C17:C12: 1.406
- N24:C20: 1.332
- C10-C5: 1.533

angle: value (degrees)
- C2-C1-C12: 171.3
- C1-C2-C3: 170.7
- C2-C3-N4: 106.9
- C2-C3-N11: 110.5
- N4-C3-N11: 107.7
- C3-N4-C5: 106.6
- N4-C5-C6: 113.0
- N4-C5-C10: 101.8
- C6-C5-C10: 111.2
- C5-C6-C7: 110.7
- C6-C7-O8: 110.1
- C7-O8-C9: 110.6
- O8-C9-C10: 112.2
- C9-C10-N11: 113.2

**C(#C[C@H]1N[C@H]2CCOC[C@H]2N1)c1ncccc1CNc1nn[nH]n1**

bond: length (Å)
- C1#C2: 1.208
- C2-C3: 1.467
- C3-N4: 1.479
- N4-C5: 1.468
- C5-C6: 1.518
- C6-C7: 1.516
- C7-O8: 1.429
- O8-C9: 1.430
- C9-C10: 1.523
- C10-N11: 1.463
- C1-C12: 1.436
- C12:N13: 1.346
- N13:C14: 1.328
- C14:C15: 1.392
- C15:C16: 1.383
- C16:C17: 1.393
- C17-C18: 1.511
- C18-N19: 1.457
- N19-C20: 1.371
- C20:N21: 1.354
- N21:N22: 1.315
- N22:N23: 1.307
- N23:N24: 1.335
- N11-C3: 1.483
- C17:C12: 1.402
- N24:C20: 1.327
- C10-C5: 1.531

angle: value (degrees)
- C2-C1-C12: 176.6
- C1-C2-C3: 177.1
- C2-C3-N4: 110.7
- C2-C3-N11: 111.3
- N4-C3-N11: 107.9
- C3-N4-C5: 106.1
- N4-C5-C6: 113.5
- N4-C5-C10: 103.3
- C6-C5-C10: 113.1
- C5-C6-C7: 111.4
- C6-C7-O8: 111.7
- C7-O8-C9: 111.7
- O8-C9-C10: 113.1
- C9-C10-N11: 107.9

**C[C@@H]1CC[C@@H]1NC(=O)Nc1nc(S(C)(=O)=O)n[nH]1**

bond: length (Å)
- C1-C2: 1.515
- C2-C3: 1.550
- C3-C4: 1.547
- C4-C5: 1.534
- C5-N6: 1.444
- N6-C7: 1.356
- C7=O8: 1.221
- C7-N9: 1.384
- N9-C10: 1.374
- C10:N11: 1.317
- N11:C12: 1.357
- C12-S13: 1.769
- S13-C14: 1.760
- S13=O15: 1.430
- S13=O16: 1.430
- C12:N17: 1.316
- N17:N18: 1.359
- C5-C2: 1.554
- N18:C10: 1.340

angle: value (degrees)
- C1-C2-C3: 113.5
- C1-C2-C5: 113.8
- C3-C2-C5: 87.1
- C2-C3-C4: 89.0
- C3-C4-C5: 87.9
- C4-C5-N6: 116.3
- C4-C5-C2: 89.4
- N6-C5-C2: 120.2
- C5-N6-C7: 119.7
- N6-C7-O8: 123.6
- N6-C7-N9: 114.6
- O8-C7-N9: 121.8
- C7-N9-C10: 123.2
- N9-C10-N11: 123.6